Conformers (computed, gas phase, atoms numbered as in the SMILES, hydrogens last, ±0.1 kcal/mol)

**C#CC(C)(C)CC(=O)O**

conformer: shape, relative energy (kcal/mol)
- 1: C2-C3-C6-C7 180°; C3-C6-C7-O8 0°; C6-C7-O9-H19 -180°, 0.00
- 2: C2-C3-C6-C7 -174°; C3-C6-C7-O8 -76°; C6-C7-O9-H19 -179°, 0.35
- 3: C2-C3-C6-C7 -55°; C3-C6-C7-O8 -69°; C6-C7-O9-H19 -179°, 0.48
- 4: C2-C3-C6-C7 -62°; C3-C6-C7-O8 90°; C6-C7-O9-H19 179°, 1.31
- 5: C2-C3-C6-C7 -69°; C3-C6-C7-O8 -125°; C6-C7-O9-H19 -5°, 1.91

**CO[C@H](Br)CCc1ccc(Cl)cc1**

- 1: C1-O2-C3-Br4 -70°; O2-C3-C5-C6 -176°; C3-C5-C6-C7 57°; C5-C6-C7-C8 -104°, 0.00
- 2: C1-O2-C3-Br4 -70°; O2-C3-C5-C6 54°; C3-C5-C6-C7 -180°; C5-C6-C7-C8 86°, 0.77
- 3: C1-O2-C3-Br4 -69°; O2-C3-C5-C6 -174°; C3-C5-C6-C7 178°; C5-C6-C7-C8 -100°, 1.23
- 4: C1-O2-C3-Br4 72°; O2-C3-C5-C6 -169°; C3-C5-C6-C7 57°; C5-C6-C7-C8 -105°, 2.23
- 5: C1-O2-C3-Br4 69°; O2-C3-C5-C6 -56°; C3-C5-C6-C7 -62°; C5-C6-C7-C8 -80°, 2.24

**C#C[C@H](O)[C@H]1SCCC[C@H]1C(=O)c1c(OCC)cncc1C(C)C**

- 1: C2-C3-O4-H27 178°; C2-C3-C5-S6 85°; C9-C10-C11-O12 157°; C10-C11-C13-C14 -62°; C13-C14-O15-C16 176°; C3 on C5 equatorial; C11 on C10 axial; hydrogen bond O4-H···O12 1.84 Å, 0.00
- 2: C2-C3-O4-H27 -59°; C2-C3-C5-S6 -76°; C9-C10-C11-O12 77°; C10-C11-C13-C14 -63°; C13-C14-O15-C16 -175°; C3 on C5 axial; C11 on C10 equatorial; hydrogen bond O4-H···O12 1.86 Å, 0.04
- 3: C2-C3-O4-H27 -50°; C2-C3-C5-S6 74°; C9-C10-C11-O12 146°; C10-C11-C13-C14 -63°; C13-C14-O15-C16 172°; C3 on C5 axial; C11 on C10 equatorial, 0.14
- 4: C2-C3-O4-H27 -72°; C2-C3-C5-S6 -92°; C9-C10-C11-O12 122°; C10-C11-C13-C14 102°; C13-C14-O15-C16 178°; C3 on C5 axial; C11 on C10 equatorial; hydrogen bond O4-H···O12 1.83 Å, 0.43
- 5: C2-C3-O4-H27 -165°; C2-C3-C5-S6 -57°; C9-C10-C11-O12 154°; C10-C11-C13-C14 -84°; C13-C14-O15-C16 -97°; C3 on C5 axial; C11 on C10 equatorial; hydrogen bond O4-H···O12 1.98 Å, 1.77

**C#C[C@H](O)[C@H]1SCCC[C@@H]1C(=O)c1c(OCC)cncc1C(C)C**

- 1: C2-C3-O4-H27 -52°; C2-C3-C5-S6 75°; C9-C10-C11-O12 20°; C10-C11-C13-C14 -59°; C13-C14-O15-C16 -174°; C3 on C5 axial; C11 on C10 axial, 0.00
- 2: C2-C3-O4-H27 40°; C2-C3-C5-S6 58°; C9-C10-C11-O12 -6°; C10-C11-C13-C14 -70°; C13-C14-O15-C16 178°; C3 on C5 axial; C11 on C10 axial, 1.43
- 3: C2-C3-O4-H27 -59°; C2-C3-C5-S6 69°; C9-C10-C11-O12 -93°; C10-C11-C13-C14 61°; C13-C14-O15-C16 -177°, 2.11
- 4: C2-C3-O4-H27 52°; C2-C3-C5-S6 59°; C9-C10-C11-O12 165°; C10-C11-C13-C14 -70°; C13-C14-O15-C16 175°, 3.11
- 5: C2-C3-O4-H27 39°; C2-C3-C5-S6 57°; C9-C10-C11-O12 -136°; C10-C11-C13-C14 -105°; C13-C14-O15-C16 -177°; C3 on C5 axial; C11 on C10 axial, 3.34

**C#C[C@H](O)[C@@H]1SCCC[C@H]1C(=O)c1c(OCC)cncc1C(C)C**

- 1: C2-C3-O4-H27 -66°; C2-C3-C5-S6 -60°; C9-C10-C11-O12 84°; C10-C11-C13-C14 -60°; C13-C14-O15-C16 -171°; C3 on C5 equatorial; C11 on C10 equatorial, 0.00
- 2: C2-C3-O4-H27 -73°; C2-C3-C5-S6 70°; C9-C10-C11-O12 158°; C10-C11-C13-C14 -63°; C13-C14-O15-C16 -81°; C3 on C5 axial; C11 on C10 axial, 0.13
- 3: C2-C3-O4-H27 54°; C2-C3-C5-S6 -165°; C9-C10-C11-O12 7°; C10-C11-C13-C14 -97°; C13-C14-O15-C16 173°; C3 on C5 axial; C11 on C10 axial, 0.45
- 4: C2-C3-O4-H27 -29°; C2-C3-C5-S6 -60°; C9-C10-C11-O12 128°; C10-C11-C13-C14 101°; C13-C14-O15-C16 172°; C3 on C5 axial; C11 on C10 axial, 2.06
- 5: C2-C3-O4-H27 51°; C2-C3-C5-S6 -169°; C9-C10-C11-O12 121°; C10-C11-C13-C14 -70°; C13-C14-O15-C16 -176°, 2.79

**NC[C@H]1CCC1=O**

- 1: H8-N1-C2-C3 169°; N1-C2-C3-C4 -56°, 0.00
- 2: H8-N1-C2-C3 61°; N1-C2-C3-C4 -174°, 0.46
- 3: H8-N1-C2-C3 53°; N1-C2-C3-C4 -170°, 0.76
- 4: H8-N1-C2-C3 -59°; N1-C2-C3-C4 -55°, 1.14
- 5: H8-N1-C2-C3 -175°; N1-C2-C3-C4 68°, 1.61